# Calculated acidities (gas phase, 298.15 K, ±0.02 eV)

## CS(=O)(=O)CC(O)=Cc1ccc([N+](=O)[O-])cc1

| ion formed | atom | deprotonation enthalpy (eV) |
| --- | --- | --- |
| CS(=O)(=O)CC([O-])=Cc1ccc([N+](=O)[O-])cc1 | O | 13.796 |
| CS(=O)(=O)[CH-]C(O)=Cc1ccc([N+](=O)[O-])cc1 | C | 14.249 |
| [CH2-]S(=O)(=O)CC(O)=Cc1ccc([N+](=O)[O-])cc1 | C | 15.001 |

## CCCCC(C)C(C)=O

| ion formed | atom | deprotonation enthalpy (eV) |
| --- | --- | --- |
| [CH2-]C(=O)C(C)CCCC | C | 15.824 |

## OCc1cnccc1C(F)(F)F

| ion formed | atom | deprotonation enthalpy (eV) |
| --- | --- | --- |
| [O-]Cc1cnccc1C(F)(F)F | O | 15.647 |

## O=C(O)CNc1cccc(O)c1

| ion formed | atom | deprotonation enthalpy (eV) |
| --- | --- | --- |
| O=C([O-])CNc1cccc(O)c1 | O | 14.376 |
| O=C(O)CNc1cccc([O-])c1 | O | 14.810 |
| O=C(O)C[N-]c1cccc(O)c1 | N | 14.843 |
| O=C(O)[CH-]Nc1cccc(O)c1 | C | 15.527 |

## C=Cc1cc(C(N)=O)n[nH]1

| ion formed | atom | deprotonation enthalpy (eV) |
| --- | --- | --- |
| C=Cc1cc(C(N)=O)n[n-]1 | N | 14.634 |
| C=Cc1cc(C([NH-])=O)n[nH]1 | N | 15.698 |

## CC(=O)NC(N)(O)CC#N

| ion formed | atom | deprotonation enthalpy (eV) |
| --- | --- | --- |
| CC(=O)[N-]C(N)(O)CC#N | N | 14.761 |
| CC(=O)NC(N)([O-])CC#N | O | 15.002 |
| [CH2-]C(=O)NC(N)(O)CC#N | C | 15.471 |
| CC(=O)NC(N)(O)[CH-]C#N | C | 15.700 |
| CC(=O)NC([NH-])(O)CC#N | N | 15.847 |

## O=C(O)c1cnc(F)nc1

| ion formed | atom | deprotonation enthalpy (eV) |
| --- | --- | --- |
| O=C([O-])c1cnc(F)nc1 | O | 14.176 |

## Nc1cc[nH]c1NO

| ion formed | atom | deprotonation enthalpy (eV) |
| --- | --- | --- |
| Nc1cc[n-]c1NO | N | 15.163 |
| Nc1cc[nH]c1[N-]O | N | 15.835 |
| Nc1cc[nH]c1N[O-] | O | 15.846 |

## C=Cc1cscc1OC(C)=O

| ion formed | atom | deprotonation enthalpy (eV) |
| --- | --- | --- |
| C=Cc1cscc1OC([CH2-])=O | C | 15.593 |